**Computed effects of one substituent (isolated molecules, 298.15 K, ±0.4 kcal/mol)**

Bond dissociation enthalpy

| substituent | molecule | product | bond dissociation enthalpy (kcal/mol) |
| --- | --- | --- | --- |
| hydroxy | OC1CC=CCC1 | OC1[CH]C=CCC1 + [H] | 85.0 |
| cyanomethyl | N#CCC1CC=CCC1 | N#CCC1[CH]C=CCC1 + [H] | 84.6 |
| isopropyl | CC(C)C1CC=CCC1 | CC(C)C1[CH]C=CCC1 + [H] | 84.3 |
| phenyl | C1=CCC(c2ccccc2)CC1 | [CH]1C=CCCC1c1ccccc1 + [H] | 84.0 |
| methyl | CC1CC=CCC1 | CC1[CH]C=CCC1 + [H] | 84.4 |
| 2-hydroxyethyl | OCCC1CC=CCC1 | OCCC1[CH]C=CCC1 + [H] | 84.4 |
| 4-fluorophenyl | Fc1ccc(C2CC=CCC2)cc1 | Fc1ccc(C2[CH]C=CCC2)cc1 + [H] | 84.0 |
| propargyl | C#CCC1CC=CCC1 | C#CCC1[CH]C=CCC1 + [H] | 84.5 |
| phenoxy | C1=CCC(Oc2ccccc2)CC1 | [CH]1C=CCCC1Oc1ccccc1 + [H] | 85.1 |
| mercapto | SC1CC=CCC1 | SC1[CH]C=CCC1 + [H] | 83.7 |
| bromo | BrC1CC=CCC1 | BrC1[CH]C=CCC1 + [H] | 83.0 |
| 4-nitrophenyl | O=[N+]([O-])c1ccc(C2CC=CCC2)cc1 | O=[N+]([O-])c1ccc(C2[CH]C=CCC2)cc1 + [H] | 84.2 |

| substituent | molecule | product | bond dissociation enthalpy (kcal/mol) |
| --- | --- | --- | --- |
| chloro | COCC(O)CCl | COCC(O)[CH]Cl + [H] | 99.2 |
| mercapto | COCC(O)CS | COCC(O)[CH]S + [H] | 94.2 |
| carbamoyl | COCC(O)CC(N)=O | COCC(O)[CH]C(N)=O + [H] | 97.0 |
| phenyl | COCC(O)Cc1ccccc1 | COCC(O)[CH]c1ccccc1 + [H] | 90.2 |
| H | COCC(C)O | [CH2]C(O)COC + [H] | 102.8 |
| 2-furyl | COCC(O)Cc1ccco1 | COCC(O)[CH]c1ccco1 + [H] | 87.3 |
| fluoro | COCC(O)CF | COCC(O)[CH]F + [H] | 101.3 |
| methylsulfonyl | COCC(O)CS(C)(=O)=O | COCC(O)[CH]S(C)(=O)=O + [H] | 102.6 |
| ethyl | CCCC(O)COC | CC[CH]C(O)COC + [H] | 100.5 |
| aminomethyl | COCC(O)CCN | COCC(O)[CH]CN + [H] | 101.2 |
| cyclopropyl | COCC(O)CC1CC1 | COCC(O)[CH]C1CC1 + [H] | 98.1 |
| nitro | COCC(O)C[N+](=O)[O-] | COCC(O)[CH][N+](=O)[O-] + [H] | 99.0 |

Deprotonation enthalpy

| substituent | molecule | product | deprotonation enthalpy (kcal/mol) |
| --- | --- | --- | --- |
| fluoro | O=C(O)CCc1cccc(F)c1 | O=C(O)[CH-]Cc1cccc(F)c1 | 361.0 |
| acetyl | CC(=O)c1cccc(CCC(=O)O)c1 | CC(=O)c1cccc(C[CH-]C(=O)O)c1 | 357.7 |
| trifluoromethyl | O=C(O)CCc1cccc(C(F)(F)F)c1 | O=C(O)[CH-]Cc1cccc(C(F)(F)F)c1 | 358.2 |
| acetoxy | CC(=O)Oc1cccc(CCC(=O)O)c1 | CC(=O)Oc1cccc(C[CH-]C(=O)O)c1 | 362.9 |
| acetamido | CC(=O)Nc1cccc(CCC(=O)O)c1 | CC(=O)Nc1cccc(C[CH-]C(=O)O)c1 | 361.0 |
| cyano | N#Cc1cccc(CCC(=O)O)c1 | N#Cc1cccc(C[CH-]C(=O)O)c1 | 355.9 |
| nitro | O=C(O)CCc1cccc([N+](=O)[O-])c1 | O=C(O)[CH-]Cc1cccc([N+](=O)[O-])c1 | 355.5 |
| methoxycarbonyl | COC(=O)c1cccc(CCC(=O)O)c1 | COC(=O)c1cccc(C[CH-]C(=O)O)c1 | 360.9 |
| benzyl | O=C(O)CCc1cccc(Cc2ccccc2)c1 | O=C(O)[CH-]Cc1cccc(Cc2ccccc2)c1 | 362.7 |
| ethynyl | C#Cc1cccc(CCC(=O)O)c1 | C#Cc1cccc(C[CH-]C(=O)O)c1 | 361.1 |
| cyclopropyl | O=C(O)CCc1cccc(C2CC2)c1 | O=C(O)[CH-]Cc1cccc(C2CC2)c1 | 362.6 |
| ethyl | CCc1cccc(CCC(=O)O)c1 | CCc1cccc(C[CH-]C(=O)O)c1 | 364.0 |